Bond strengths of N#Cc1ccccc1S, calculated (gas phase, 298.15 K, ±2 kJ/mol)

bond	radicals formed	bond dissociation enthalpy (kJ/mol)
S-H	N#Cc1ccccc1[S] + hydrogen atom, [H]	349.9
C-S	N#Cc1[c]cccc1 + sulfanyl radical, [SH]	376.8
C-H	N#Cc1cc[c]cc1S + hydrogen atom, [H]	473.1
C-H	N#Cc1ccc[c]c1S + hydrogen atom, [H]	476.5
C-H	N#Cc1c[c]ccc1S + hydrogen atom, [H]	477.4
C-H	N#Cc1[c]cccc1S + hydrogen atom, [H]	478.0
C-C	[C]#N + Sc1[c]cccc1	562.2